# Heats of reaction, calculated (isolated molecules, 298.15 K, from a machine-learned potential, ±0.7 kcal/mol)

reaction	type	heat of reaction (kcal/mol)	Gibbs energy of reaction (kcal/mol)
CC(=O)NC1CC1C(C)=O + O = CC(=O)NC1CC1C(C)(O)O	hydration of the carbonyl group	-6.2	5.9
CC(=O)NC1CC1C(C)=O + [H][H] = CC(=O)CC(C)NC(C)=O	opening of the three-membered ring with hydrogen	-35.6	-27.8
CC(=O)NC1CC1C(C)=O + ClCl = CC(=O)NC1CC1C(=O)CCl + Cl	chlorination of a saturated carbon	-25.7	-24.9
CC(=O)NC1CC1C(C)=O + CO = COC(C)(O)C1CC1NC(C)=O	addition of methanol to the carbonyl group	-4.4	9.4
CC(=O)c1cc([N+](=O)[O-])cc(S(C)(=O)=O)c1 + NO = CC(=NO)c1cc([N+](=O)[O-])cc(S(C)(=O)=O)c1 + O	oxime formation	-11.7	-10.1
CC(=O)c1cc([N+](=O)[O-])cc(S(C)(=O)=O)c1 + O = CC(O)(O)c1cc([N+](=O)[O-])cc(S(C)(=O)=O)c1	hydration of the carbonyl group	-4.9	7.0
CC(=O)c1cc([N+](=O)[O-])cc(S(C)(=O)=O)c1 + [H][H] = CC(O)c1cc([N+](=O)[O-])cc(S(C)(=O)=O)c1	hydrogenation of the C=O bond	-14.0	-5.2
CC(=O)c1cc([N+](=O)[O-])cc(S(C)(=O)=O)c1 + O[N+](=O)[O-] = CC(=O)c1cc([N+](=O)[O-])cc(S(C)(=O)=O)c1[N+](=O)[O-] + O	nitration of the aromatic ring with nitric acid	-16.7	-14.7
C=CCCc1cccc(Br)c1 + ClCl = C=CCCc1cc(Br)ccc1Cl + Cl	chlorination of the aromatic ring	-29.6	-28.5
C=CCCc1cccc(Br)c1 + Cl = C=CCCc1cccc(Cl)c1 + Br	exchange of bromine for chlorine	1.1	1.0
C=CCCc1cccc(Br)c1 + BrBr = BrCC(Br)CCc1cccc(Br)c1	addition of bromine to the C=C bond	-31.1	-18.1
C=CCCc1cccc(Br)c1 + ClCl = C=CCCc1cc(Cl)cc(Br)c1 + Cl	chlorination of the aromatic ring	-29.0	-28.1
COCc1cnco1 + O[N+](=O)[O-] = COCc1cnc([N+](=O)[O-])o1 + O	nitration of the aromatic ring with nitric acid	-19.1	-17.8
COCc1cnco1 + C = COC + Cc1cnco1	exchange of groups with methane	2.6	1.1
COCc1cnco1 + ClCl = COCc1ocnc1Cl + Cl	chlorination of the aromatic ring	-27.2	-26.5
COCc1cnco1 + ClCl = ClCOCc1cnco1 + Cl	chlorination of a saturated carbon	-32.5	-31.6
C1CCOCSCC1 + ClCl = ClC1CCCSCOC1 + Cl	chlorination of a saturated carbon	-31.9	-31.5
C1CCOCSCC1 + OO = O=S1CCCCCOC1 + O	oxidation of the sulfur atom with hydrogen peroxide	-50.2	-49.0
C1CCOCSCC1 + ClCl = ClC1CCCCOCS1 + Cl	chlorination of a saturated carbon	-30.4	-29.8
BrCC=Cc1cccc(Cc2ccccc2)c1 + C=CC=C = BrCC1CC=CCC1c1cccc(Cc2ccccc2)c1	Diels-Alder reaction with 1,3-butadiene	-39.1	-23.2
BrCC=Cc1cccc(Cc2ccccc2)c1 + O = OC(CBr)Cc1cccc(Cc2ccccc2)c1	addition of water to the C=C bond	-10.0	2.1
BrCC=Cc1cccc(Cc2ccccc2)c1 + Br = BrCCC(Br)c1cccc(Cc2ccccc2)c1	addition of hydrogen bromide to the C=C bond	-15.9	-4.0
BrCC=Cc1cccc(Cc2ccccc2)c1 + Cl = ClCC=Cc1cccc(Cc2ccccc2)c1 + Br	exchange of bromine for chlorine	2.9	2.5
OCC1CN(c2ccccc2)CCO1 + O[N+](=O)[O-] = O=[N+]([O-])c1cccc(N2CCOC(CO)C2)c1 + O	nitration of the aromatic ring with nitric acid	-31.1	-29.5
OCC1CN(c2ccccc2)CCO1 + O[N+](=O)[O-] = O=[N+]([O-])c1ccc(N2CCOC(CO)C2)cc1 + O	nitration of the aromatic ring with nitric acid	-31.8	-30.3
OCC1CN(c2ccccc2)CCO1 + C = CC1CN(c2ccccc2)CCO1 + CO	exchange of groups with methane	6.0	3.8
OCC1CN(c2ccccc2)CCO1 + ClCl = OCC1CN(c2cccc(Cl)c2)CCO1 + Cl	chlorination of the aromatic ring	-29.7	-29.1
C=COC(C=CC(N)=O)CC#N + O = C=COC(C=CC(=O)O)CC#N + N	hydrolysis of the C(=O)-N bond	2.0	1.9
C=COC(C=CC(N)=O)CC#N + Br = C=COC(CC#N)CC(Br)C(N)=O	addition of hydrogen bromide to the C=C bond	-14.8	-4.4
C=COC(C=CC(N)=O)CC#N + ClCl = C=COC(Cl)(C=CC(N)=O)CC#N + Cl	chlorination of a saturated carbon	-27.8	-28.3
C=COC(C=CC(N)=O)CC#N + C = C=COCC=CC(N)=O + CCC#N	exchange of groups with methane	4.2	0.5
CC(=O)OCC#CCBr + ClCl = CC(=O)OCC#CC(Cl)Br + Cl	chlorination of a saturated carbon	-22.8	-21.9
CC(=O)OCC#CCBr + N = CC(=O)OCC#CCN + Br	exchange of bromine for amino	2.9	3.3
CC(=O)OCC#CCBr + C = CC + O=COCC#CCBr	exchange of groups with methane	10.2	10.0
CC(=O)OCC#CCBr + C = C#CCOC(C)=O + CCBr	exchange of groups with methane	3.1	1.3
CCCOC(=O)CC#N + O = CCCOC(=O)CC(N)=O	addition of water to the C≡N bond	-21.5	-9.7
CCCOC(=O)CC#N + ClCl = CCCOC(=O)C(Cl)C#N + Cl	chlorination of a saturated carbon	-19.6	-18.9
CCCOC(=O)CC#N + O = CCCO + N#CCC(=O)O	hydrolysis of the C(=O)-O bond	6.1	4.6
CCCOC(=O)CC#N + C = CC + CCOC(=O)CC#N	exchange of groups with methane	2.9	2.0
CC(C)c1nccc(S)n1 + ClCl = CC(C)c1nc(S)cc(Cl)n1 + Cl	chlorination of the aromatic ring	-30.9	-30.3
CC(C)c1nccc(S)n1 + ClCl = CC(C)(Cl)c1nccc(S)n1 + Cl	chlorination of a saturated carbon	-30.0	-28.8
CC(C)c1nccc(S)n1 + ClCl = CC(CCl)c1nccc(S)n1 + Cl	chlorination of a saturated carbon	-28.9	-28.2
CC(C)c1nccc(S)n1 + O[N+](=O)[O-] = CC(C)c1ncc([N+](=O)[O-])c(S)n1 + O	nitration of the aromatic ring with nitric acid	-23.9	-22.3